# Calculated conformers of O=CC/C(O)=C\C(F)F (gas phase, atoms numbered as in the SMILES, hydrogens last, machine-learned potential, ±0.004 eV)

conformer	shape	ΔE (eV)
1	O1-C2-C3-C4 22°; C2-C3-C4-O5 -40°; C3-C4-O5-H13 26°; C4-C6-C7-F8 55°; hydrogen bond O5-H···O1 1.84 Å	0.000
2	O1-C2-C3-C4 31°; C2-C3-C4-O5 -49°; C3-C4-O5-H13 30°; C4-C6-C7-F8 168°; hydrogen bond O5-H···O1 1.89 Å	0.044
3	O1-C2-C3-C4 134°; C2-C3-C4-O5 81°; C3-C4-O5-H13 -175°; C4-C6-C7-F8 126°	0.052